Electron affinities of radicals, calculated (gas phase, 298.15 K, machine-learned potential, ±0.019 eV):

{"radical": "OCC[N]CCO", "anion": "OCC[N-]CCO", "electron_affinity_ev": 1.625}
{"radical": "C[C](Br)C=O", "anion": "C[C-](Br)C=O", "electron_affinity_ev": 1.992}
{"radical": "[O]CCNCCO", "anion": "[O-]CCNCCO", "electron_affinity_ev": 2.709}
{"radical": "NC(=O)[CH]C(N)=S", "anion": "NC(=O)[CH-]C(N)=S", "electron_affinity_ev": 2.715}
{"radical": "CC(C)NC(=S)[N]Br", "anion": "CC(C)NC(=S)[N-]Br", "electron_affinity_ev": 3.071}
{"radical": "CC(C)[N]C(=S)NBr", "anion": "CC(C)[N-]C(=S)NBr", "electron_affinity_ev": 3.306}
{"radical": "[NH]C(=S)CC(N)=O", "anion": "[NH-]C(=S)CC(N)=O", "electron_affinity_ev": 3.364}
{"radical": "O=C(O)[CH]C(=O)S", "anion": "O=C(O)[CH-]C(=O)S", "electron_affinity_ev": 3.486}
{"radical": "[NH]C(=O)CC(N)=S", "anion": "[NH-]C(=O)CC(N)=S", "electron_affinity_ev": 3.699}
{"radical": "O=C(O)CC(=O)[S]", "anion": "O=C(O)CC(=O)[S-]", "electron_affinity_ev": 3.801}
{"radical": "[O]C(=O)CC(=O)S", "anion": "O=C([O-])CC(=O)S", "electron_affinity_ev": 3.950}
{"radical": "CC(N)(C#N)C([O])=O", "anion": "CC(N)(C#N)C(=O)[O-]", "electron_affinity_ev": 4.253}